**Geometry (calculated, isolated molecules, Å, at the energy minimum)**

42
C16H22N4
C -1.09 -1.45 -0.81
H 1.18 3.73 -0.31
C -1.12 -1.22 0.58
C 0.39 0.04 2.16
H -3.40 -4.91 1.03
H 0.80 1.85 -1.88
H 1.15 -0.72 2.28
H 2.82 1.16 -1.78
H 3.63 -0.39 -1.60
C 1.24 2.70 0.04
C -0.39 0.06 0.88
H -2.35 -4.46 2.40
C -1.06 3.61 -1.76
H -1.70 1.65 -1.42
C -3.02 -4.08 1.63
C -1.04 4.62 -2.42
N -0.41 -0.44 -1.44
H 0.71 0.82 4.10
H 2.33 0.24 0.45
C 2.65 0.09 -1.66
H 1.33 -2.09 0.68
H 1.50 -2.29 -1.06
C 0.39 1.81 -0.87
H -3.85 -3.59 2.14
H -1.04 5.51 -3.00
N -1.71 -2.04 1.39
C -1.04 2.39 -0.97
N -1.64 -2.49 -1.38
C -2.30 -3.11 0.76
H -0.61 1.64 3.10
N -2.28 -3.35 -0.54
C 0.15 0.88 3.17
H 2.29 2.40 0.03
H -0.02 -0.63 -2.35
H -1.15 0.83 0.98
H -1.43 2.61 0.03
C 1.84 -0.24 -0.40
H 2.16 -0.28 -2.56
C 0.40 0.32 -0.46
H 2.93 -2.07 -0.06
C 1.89 -1.75 -0.19
H 0.88 2.66 1.06
SMILES: C#CC[C@@H](C)[C@]1(C(C)C)Nc2nnc(C)nc2[C@H]1C=C

20
C5H10F3OP
F -0.92 0.86 3.89
H -1.02 0.06 -3.29
F -1.20 -0.94 2.74
H 1.07 0.31 2.37
C 0.20 0.74 1.85
H 1.32 1.59 -0.33
H -0.29 -1.94 -0.82
P 0.98 -0.17 -1.96
H 0.29 1.83 1.85
C -0.68 0.49 -2.35
H 2.08 0.08 0.18
H -1.40 0.27 -1.57
H -0.62 1.57 -2.49
C 0.53 -1.90 -1.54
O 0.05 0.22 0.56
H 1.39 -2.42 -1.12
F -2.14 0.89 2.11
H 0.23 -2.42 -2.45
C 1.17 0.50 -0.26
C -1.03 0.38 2.65
SMILES: CP(C)COCC(F)(F)F

55
C18H35NSi
C 0.82 1.63 4.53
H -2.26 -1.48 -1.04
C 1.04 1.98 3.09
H 0.05 -0.94 -0.31
H 1.18 0.57 -1.96
H -2.43 -0.59 -5.84
H -1.25 -0.24 0.66
H 1.00 2.39 5.28
H 3.81 -0.86 5.56
N -0.18 1.15 -0.43
C -2.40 0.83 -4.22
C -1.83 -1.94 -3.53
H 1.53 0.61 0.71
H 1.41 2.98 2.91
H -0.76 2.20 1.95
H -1.32 2.23 -2.41
Si 2.29 -0.77 3.60
C -1.14 -0.82 -2.76
H -0.01 2.32 -3.57
H -3.07 1.15 -3.42
H 2.15 -1.22 6.04
H -0.10 -1.45 3.80
C 0.08 1.50 2.04
C -0.75 -0.18 -0.31
H -1.20 -2.22 -4.38
H -0.11 -1.16 -2.57
H -3.86 -1.29 -3.24
H 2.95 1.57 4.04
C 2.90 -1.38 5.26
C -1.05 0.45 -3.61
H 1.10 2.28 -1.58
H 4.55 -0.61 2.59
C -0.49 1.66 -2.85
C 3.61 -1.10 2.32
C -3.20 -1.54 -4.07
H 1.26 2.34 0.47
H 0.01 0.95 4.75
H 0.44 -1.56 2.12
H -1.91 -2.83 -2.89
H 3.31 -0.75 1.33
C -1.77 -0.56 -1.38
C 0.75 1.39 0.67
H -2.54 0.21 -1.43
H -2.26 1.69 -4.88
C 0.49 1.39 -1.71
H 0.93 -2.78 3.29
H -3.65 -2.37 -4.60
C 0.74 -1.71 3.16
C -3.05 -0.32 -4.98
H -4.02 -0.01 -5.37
H 3.12 -2.45 5.23
H 3.80 -2.17 2.24
H -0.37 0.22 -4.44
H -0.34 0.54 2.35
C 2.02 1.07 3.79
SMILES: C[Si](C)(C)[C@@H]1C[C@@H]1CCN1CC[C@H]2CCCC[C@H]2CC1

55
C18H35NSi
H 1.28 1.30 1.32
H -2.85 -0.80 1.36
H -0.78 -2.07 -0.14
Si -1.30 0.96 -3.62
H 3.24 -3.02 1.12
H 2.26 0.49 4.47
C 1.58 -0.40 2.63
H 0.32 -0.88 -4.05
H 0.88 -1.07 3.14
C -1.93 1.12 -5.37
H 3.42 0.58 3.16
H 0.44 2.16 -2.31
H -0.45 3.29 -3.34
H -1.17 1.53 1.79
H 3.00 -0.55 1.06
H -1.43 2.02 -0.83
H -4.31 2.55 -1.81
C -2.38 -0.33 0.48
C -0.02 2.29 -3.29
C 1.20 -1.42 0.30
H 4.32 -3.12 3.37
H 0.83 1.57 2.99
H -1.13 0.99 -6.10
H -3.44 0.36 -2.44
H -2.52 -1.01 -0.37
H 2.63 -1.93 4.71
C 3.90 -2.18 3.00
H -2.70 0.38 -5.58
H 4.72 -1.64 2.51
H 4.16 -1.09 4.84
H -0.45 -2.05 1.58
H -0.16 -0.83 -2.36
C -3.08 0.98 0.14
H -4.12 0.75 -0.10
C -3.24 2.49 -1.98
H -3.11 1.64 1.01
C 2.82 -2.47 1.96
C 2.68 -0.07 3.64
C -0.67 0.57 1.88
C 2.19 -1.17 1.45
H -1.25 -1.52 -3.57
C -0.28 -1.50 0.65
H 2.04 -3.10 2.40
H -2.38 2.11 -5.54
C 3.36 -1.34 4.15
C 0.80 0.83 2.18
C -2.43 1.67 -1.02
H -1.11 0.06 2.76
H 0.78 2.24 -4.04
H 1.49 -2.34 -0.20
C -2.69 1.14 -2.42
C -0.52 -0.72 -3.38
H -2.80 3.38 -2.39
H 1.30 -0.62 -0.45
N -0.94 -0.19 0.67
SMILES: C[Si](C)(C)[C@@H]1C[C@H]1CCN1CC[C@@H]2CCCC[C@H]2CC1

55
C18H35NSi
H 4.35 1.70 3.03
H 0.50 0.98 -4.63
H -0.55 -2.66 -2.66
C -3.18 0.26 -0.11
H -0.78 0.40 2.67
C 1.87 -0.46 2.28
C -1.77 -1.22 -5.35
H -1.69 1.25 -1.36
C -2.30 -0.77 0.59
H 1.86 -2.30 1.16
C -0.07 -1.70 -2.84
C 1.40 -1.31 1.09
H -0.92 -1.42 -6.00
H 2.65 1.22 1.25
H 0.64 1.60 0.27
H 0.22 -1.28 -1.87
H -4.57 0.95 -2.42
C 3.68 -0.10 4.00
H 3.28 -1.94 2.95
C 2.22 1.81 3.25
Si -1.24 -0.52 -3.70
H 0.83 -1.88 -3.42
C 3.59 1.41 3.77
H 2.20 2.88 3.04
C -2.61 0.69 -1.43
C -3.51 1.04 -2.58
H -0.32 -2.31 0.30
H -4.17 -0.19 -0.27
H 0.37 2.57 1.70
H -1.02 1.85 -4.45
H 3.98 -0.69 1.94
H -1.58 1.41 1.48
H 4.69 -0.38 4.30
H -2.33 -1.69 -0.01
H -0.00 1.54 -3.04
H -3.31 -1.14 -2.40
H 1.46 1.62 4.01
C -0.37 1.12 -3.98
C 3.27 -0.87 2.75
C -0.73 0.74 1.62
H -2.31 -2.16 -5.22
C -2.71 -0.26 -2.61
N -0.90 -0.38 0.70
H -2.44 -0.53 -5.87
H -0.42 -1.95 2.03
H 1.19 -0.65 3.11
H -2.73 -1.02 1.58
H 3.82 1.95 4.69
H -3.35 1.13 0.53
C -0.11 -1.54 1.05
H -3.21 1.84 -3.24
H 3.01 -0.37 4.82
C 0.54 1.54 1.36
C 1.85 1.04 1.98
H 1.73 -0.87 0.15
SMILES: C[Si](C)(C)[C@@H]1C[C@H]1CCN1CC[C@H]2CCCC[C@@H]2CC1

23
C11H10N2
C -1.73 0.13 -1.29
C 1.28 2.07 1.89
H -2.44 0.89 -0.96
H 0.79 -2.55 -2.45
C -0.10 1.06 0.32
C 0.45 -0.89 -1.14
C -1.56 -2.69 -3.70
N 1.04 1.06 0.88
C 0.09 -1.80 -2.12
H 2.15 2.65 1.59
C 1.47 0.16 3.52
H 1.43 -0.91 -0.69
C -0.46 0.09 -0.72
H -0.88 1.79 0.58
H 0.44 2.77 1.98
C -2.10 -0.78 -2.27
N -1.86 -3.45 -4.52
H -3.08 -0.74 -2.72
H 1.82 2.17 4.01
H 1.67 -0.20 4.52
C -1.18 -1.74 -2.69
H 1.20 -0.56 2.77
C 1.55 1.46 3.24
SMILES: C=CC/N=C/c1ccc(C#N)cc1